Bond strengths, calculated (gas phase, 298.15 K, some bonds left out, machine-learned potential, ±0.02 eV)

COC(O)C(=O)CC(C)C

bond: radicals formed | bond dissociation enthalpy (eV)
- C-O: methoxy radical, C[O] + CC(C)CC(=O)[CH]O | 3.170
- C-O: CO[CH]C(=O)CC(C)C + hydroxyl radical, [OH] | 3.841
- C-C: CO[CH]O + CC(C)C[C]=O | 3.541
- C-C: COC(O)[C]=O + [CH2]C(C)C | 3.857
- C-C: [CH2]C(=O)C(O)OC + isopropyl radical, C[CH]C | 3.570
- C-C: C[CH]CC(=O)C(O)OC + methyl radical, [CH3] | 3.841
- C-H: [CH2]OC(O)C(=O)CC(C)C + hydrogen atom, [H] | 4.232
- C-H: CO[C](O)C(=O)CC(C)C + hydrogen atom, [H] | 3.407
- O-H: COC([O])C(=O)CC(C)C + hydrogen atom, [H] | 4.608
- C-H: COC(O)C(=O)[CH]C(C)C + hydrogen atom, [H] | 3.966
- C-H: COC(O)C(=O)C[C](C)C + hydrogen atom, [H] | 4.206
- C-H: [CH2]C(C)CC(=O)C(O)OC + hydrogen atom, [H] | 4.420

O=C(CC1CCC1)OO

- C-C: [CH2]C(=O)OO + [CH]1CCC1 | 3.797
- C-O: O=[C]CC1CCC1 + [O]O | 3.588
- O-O: [O]C(=O)CC1CCC1 + hydroxyl radical, [OH] | 1.998
- C-H: O=C([CH]C1CCC1)OO + hydrogen atom, [H] | 4.044
- C-H: O=C(C[C]1CCC1)OO + hydrogen atom, [H] | 4.282
- C-H: O=C(CC1[CH]CC1)OO + hydrogen atom, [H] | 4.359
- C-H: O=C(CC1C[CH]C1)OO + hydrogen atom, [H] | 4.348
- O-H: [O]OC(=O)CC1CCC1 + hydrogen atom, [H] | 4.184

N#CC1CCCC([N+](=O)[O-])O1

- C-C: [C]#N + O=[N+]([O-])C1CCC[CH]O1 | 4.941
- C-H: N#C[C]1CCCC([N+](=O)[O-])O1 + hydrogen atom, [H] | 3.859
- C-H: N#CC1[CH]CCC([N+](=O)[O-])O1 + hydrogen atom, [H] | 4.403
- C-H: N#CC1C[CH]CC([N+](=O)[O-])O1 + hydrogen atom, [H] | 4.338
- C-N: N#CC1CCC[CH]O1 + O=[N+][O-] | 2.568

CCc1cc2cccc(N)c2[nH]1

- C-C: methyl radical, [CH3] + [CH2]c1cc2cccc(N)c2[nH]1 | 3.232
- C-C: ethyl radical, [CH2]C + Nc1cccc2c[c][nH]c12 | 4.757
- C-N: CCc1cc2ccc[c]c2[nH]1 + amino radical, [NH2] | 4.480
- C-H: [CH2]Cc1cc2cccc(N)c2[nH]1 + hydrogen atom, [H] | 4.387
- C-H: C[CH]c1cc2cccc(N)c2[nH]1 + hydrogen atom, [H] | 3.669
- C-H: CCc1[c]c2cccc(N)c2[nH]1 + hydrogen atom, [H] | 5.185
- C-H: CCc1cc2[c]ccc(N)c2[nH]1 + hydrogen atom, [H] | 4.930
- C-H: CCc1cc2c[c]cc(N)c2[nH]1 + hydrogen atom, [H] | 4.889
- C-H: CCc1cc2cc[c]c(N)c2[nH]1 + hydrogen atom, [H] | 4.921
- N-H: CCc1cc2cccc([NH])c2[nH]1 + hydrogen atom, [H] | 3.635
- N-H: CCC1=Cc2cccc(N)c2[N]1 + hydrogen atom, [H] | 3.712

CC(C)(C)COC(=S)CCCO

- C-C: methyl radical, [CH3] + C[C](C)COC(=S)CCCO | 3.797
- C-C: tert-butyl radical, C[C](C)C + [CH2]OC(=S)CCCO | 3.801
- C-O: [CH2]C(C)(C)C + [O]C(=S)CCCO | 2.880
- C-O: CC(C)(C)C[O] + OCCC[C]=S | 4.182
- C-C: CC(C)(C)CO[C]=S + [CH2]CCO | 3.935
- C-C: [CH2]C(=S)OCC(C)(C)C + [CH2]CO | 3.496
- C-C: [CH2]CC(=S)OCC(C)(C)C + [CH2]O | 3.831
- C-O: [CH2]CCC(=S)OCC(C)(C)C + hydroxyl radical, [OH] | 4.129
- C-H: [CH2]C(C)(C)COC(=S)CCCO + hydrogen atom, [H] | 4.429
- C-H: CC(C)(C)[CH]OC(=S)CCCO + hydrogen atom, [H] | 4.252
- C-H: CC(C)(C)COC(=S)[CH]CCO + hydrogen atom, [H] | 3.822
- C-H: CC(C)(C)COC(=S)C[CH]CO + hydrogen atom, [H] | 4.320
- C-H: CC(C)(C)COC(=S)CC[CH]O + hydrogen atom, [H] | 4.169
- O-H: CC(C)(C)COC(=S)CCC[O] + hydrogen atom, [H] | 4.570

Cc1ccnc(Br)c1

- C-C: methyl radical, [CH3] + Brc1c[c]ccn1 | 4.511
- C-Br: Cc1c[c]ncc1 + bromine atom, [Br] | 3.372
- C-H: [CH2]c1ccnc(Br)c1 + hydrogen atom, [H] | 3.949
- C-H: Cc1[c]cnc(Br)c1 + hydrogen atom, [H] | 4.945
- C-H: Cc1c[c]nc(Br)c1 + hydrogen atom, [H] | 4.697
- C-H: Cc1[c]c(Br)ncc1 + hydrogen atom, [H] | 4.953